**Electron affinities of radicals (calculated, gas phase, 298.15 K, machine-learned potential, ±1.9 kJ/mol)**

radical,anion,electron affinity (kJ/mol)
C=CCC([NH])COC,C=CCC([NH-])COC,104